Bonds broken and formed, computed (isolated molecules, 298.15 K, bond dissociation enthalpies in kJ/mol, from a machine-learned potential, ±2 kJ/mol):

CC(=O)OC=CC1CC1C(=O)O + ammonia (N) -> NC=CC1CC1C(=O)O + acetic acid (CC(=O)O); broken C-O in CC(=O)OC=CC1CC1C(=O)O 423.6, N-H in ammonia (N) 448.6; formed C-N in NC=CC1CC1C(=O)O 431.7, O-H in acetic acid (CC(=O)O) 457.3; ΔH 872.2 - 889.0 = -16.8 kJ/mol